One bond to hydrogen stretched or pressed, calculated positions (Å) and forces (eV/Å, ±0.009). Atoms in the order of the SMILES, hydrogens last

| molecule | bond | relaxed length (Å) | length (Å) | force on H, away from its neighbour (eV/Å) | energy above the relaxed shape (eV) |
| --- | --- | --- | --- | --- | --- |
| S[C@H]1C[C@H]1Oc1ccccc1 | C8–H18 | 1.080 | 1.405 | -4.766 | 1.043 |
| CC(=O)[C@H](Cl)CC[Si](C)(C)C | C1–H13 | 1.086 | 0.956 | 6.524 | 0.373 |
| C=C(/C=C\CCO)c1ccc(F)cc1 | C14–H27 | 1.080 | 0.995 | 3.905 | 0.155 |
| CSCSSCF | C6–H13 | 1.089 | 1.308 | -3.923 | 0.525 |
| FC(F)(F)O[C@H]1CCC=C1c1ccccc1 | C12–H23 | 1.079 | 1.403 | -4.982 | 1.072 |
| O=C(CCl)/N=C\c1cccs1 | C9–H16 | 1.078 | 0.949 | 6.801 | 0.388 |
| O=C(COc1ccccc1)O/N=C/O | C8–H19 | 1.079 | 0.950 | 6.770 | 0.388 |

## S[C@H]1C[C@H]1Oc1ccccc1

atom x y z Fx Fy Fz
S1 2.409 1.087 1.151 0.003 0.004 0.000
C2 2.525 -0.060 -0.199 -0.001 -0.009 -0.002
C3 2.800 -1.505 0.167 -0.033 0.022 -0.025
C4 1.480 -1.131 -0.401 0.053 0.002 -0.012
O5 0.398 -1.218 0.466 -0.043 0.002 0.022
C6 -0.658 -0.390 0.202 0.022 0.052 -0.061
C7 -1.751 -0.519 1.056 -0.303 -0.084 0.288
C8 -2.868 0.280 0.870 -3.149 -0.420 2.521
C9 -2.907 1.211 -0.166 -0.366 0.053 0.169
C10 -1.815 1.331 -1.012 0.106 -0.107 0.057
C11 -0.683 0.535 -0.838 -0.043 0.020 -0.003
H12 1.383 1.806 0.679 -0.001 -0.003 -0.001
H13 3.002 0.315 -1.094 -0.007 -0.006 0.016
H14 2.805 -1.731 1.222 -0.001 -0.003 0.022
H15 3.490 -2.066 -0.442 0.005 -0.004 -0.008
H16 1.255 -1.404 -1.426 -0.002 -0.001 -0.002
H17 -1.703 -1.246 1.854 0.022 0.012 -0.020
H18 -3.965 0.144 1.737 3.724 0.459 -2.939
H19 -3.779 1.832 -0.309 0.022 -0.002 -0.007
H20 -1.832 2.049 -1.819 -0.026 0.014 0.001
H21 0.161 0.646 -1.500 0.018 0.000 -0.014

## CC(=O)[C@H](Cl)CC[Si](C)(C)C

atom x y z Fx Fy Fz
C1 -0.314 -1.601 -3.983 -4.824 0.626 3.910
C2 0.015 -0.591 -2.921 -0.117 0.017 0.070
O3 1.136 -0.185 -2.724 -0.008 -0.026 -0.034
C4 -1.156 -0.095 -2.070 0.022 0.028 0.010
Cl5 -2.047 1.067 -3.121 -0.003 -0.001 -0.005
C6 -0.734 0.568 -0.779 -0.003 0.010 0.003
C7 -0.143 -0.444 0.206 -0.011 -0.005 0.019
Si8 0.423 0.319 1.828 0.000 0.007 -0.021
C9 -1.025 1.159 2.661 -0.010 -0.002 0.007
C10 1.767 1.569 1.487 0.002 0.017 -0.001
C11 1.081 -1.039 2.928 -0.012 -0.015 0.012
H12 -0.513 -2.559 -3.498 -0.075 0.024 0.049
H13 0.425 -1.699 -4.581 5.047 -0.656 -4.082
H14 -1.212 -1.313 -4.527 -0.042 -0.001 0.071
H15 -1.854 -0.911 -1.888 -0.004 -0.013 -0.004
H16 -1.609 1.055 -0.347 0.014 -0.003 -0.003
H17 -0.006 1.345 -1.018 -0.003 -0.005 0.008
H18 -0.882 -1.222 0.427 0.010 0.008 -0.002
H19 0.717 -0.944 -0.248 -0.003 -0.001 -0.003
H20 -1.841 0.457 2.840 0.006 0.004 0.000
H21 -1.416 1.979 2.055 0.002 -0.002 -0.001
H22 -0.728 1.576 3.625 -0.003 -0.001 -0.003
H23 1.405 2.389 0.865 -0.001 -0.010 0.005
H24 2.609 1.108 0.969 0.005 -0.005 -0.009
H25 2.143 2.000 2.416 -0.003 0.001 0.004
H26 0.312 -1.785 3.137 0.008 0.003 -0.003
H27 1.423 -0.638 3.883 0.004 -0.002 -0.004
H28 1.924 -1.551 2.460 0.001 0.001 0.002

## C=C(/C=C\CCO)c1ccc(F)cc1

atom x y z Fx Fy Fz
C1 0.942 -0.400 -1.368 0.018 -0.027 -0.013
C2 -0.049 -0.276 -0.472 -0.021 -0.012 0.046
C3 -0.769 0.992 -0.236 -0.008 0.003 -0.003
C4 -0.243 2.212 -0.052 0.006 0.017 0.009
C5 1.203 2.595 -0.077 -0.014 0.004 0.017
C6 1.521 3.457 -1.295 0.022 0.015 -0.016
O7 1.259 2.791 -2.519 0.019 0.003 -0.002
C8 -0.505 -1.433 0.337 -0.012 -0.097 -0.021
C9 -0.486 -2.733 -0.179 0.022 0.036 -0.020
C10 -0.882 -3.817 0.591 -0.007 -0.017 0.002
C11 -1.308 -3.588 1.887 0.007 0.026 0.001
F12 -1.695 -4.634 2.637 -0.009 -0.018 0.010
C13 -1.358 -2.319 2.431 0.007 -0.070 -0.064
C14 -0.959 -1.244 1.645 0.097 -3.467 -1.444
H15 1.463 -1.340 -1.484 -0.005 0.015 -0.004
H16 1.250 0.428 -1.989 0.008 0.009 -0.010
H17 -1.846 0.896 -0.144 -0.002 -0.003 0.002
H18 -0.940 3.025 0.130 0.006 -0.008 -0.001
H19 1.437 3.182 0.815 -0.008 -0.005 -0.006
H20 1.837 1.711 -0.078 0.010 -0.014 -0.004
H21 0.958 4.394 -1.244 -0.005 0.003 0.005
H22 2.580 3.705 -1.312 -0.012 -0.002 0.002
H23 0.330 2.547 -2.521 -0.020 -0.005 -0.001
H24 -0.176 -2.893 -1.202 -0.003 -0.010 0.003
H25 -0.877 -4.824 0.198 -0.001 0.008 0.004
H26 -1.700 -2.184 3.446 0.000 0.011 0.009
H27 -0.982 -0.326 2.027 -0.094 3.605 1.499

## CSCSSCF

atom x y z Fx Fy Fz
C1 1.615 -2.465 0.571 0.021 0.013 0.013
S2 -0.118 -2.371 0.092 -0.014 -0.009 -0.009
C3 -0.392 -0.618 0.327 0.029 -0.011 0.011
S4 0.392 0.296 -1.042 -0.036 0.016 0.011
S5 0.379 2.210 -0.347 -0.063 0.166 0.015
C6 -1.278 2.738 -0.777 -0.160 3.332 0.575
F7 -2.228 2.181 0.058 0.173 0.205 -0.154
H8 1.929 -3.494 0.416 -0.001 -0.002 -0.004
H9 1.735 -2.209 1.622 -0.006 0.003 -0.001
H10 2.221 -1.807 -0.046 -0.003 -0.006 -0.003
H11 0.025 -0.273 1.272 -0.003 -0.002 -0.015
H12 -1.464 -0.446 0.314 -0.023 0.007 0.000
H13 -1.317 4.038 -0.641 0.136 -3.897 -0.434
H14 -1.507 2.436 -1.795 -0.051 0.185 -0.007

## FC(F)(F)O[C@H]1CCC=C1c1ccccc1

atom x y z Fx Fy Fz
F1 -1.011 2.885 1.326 -0.029 0.125 0.023
C2 0.216 2.584 1.783 0.137 -0.035 0.033
F3 0.175 2.611 3.104 -0.007 0.002 -0.025
F4 1.015 3.579 1.370 -0.019 0.002 0.000
O5 0.630 1.379 1.394 0.041 0.049 0.048
C6 0.791 1.189 -0.046 0.005 0.021 -0.037
C7 2.226 1.478 -0.483 -0.006 -0.024 0.030
C8 2.955 0.133 -0.359 0.023 0.004 -0.003
C9 1.831 -0.856 -0.441 -0.033 0.001 -0.015
C10 0.623 -0.287 -0.305 0.026 -0.019 0.003
C11 -0.686 -0.952 -0.339 0.113 0.323 0.130
C12 -1.827 -0.325 0.170 0.229 3.818 1.693
C13 -3.062 -0.964 0.136 -0.045 0.330 0.157
C14 -3.180 -2.235 -0.408 0.071 -0.035 -0.037
C15 -2.052 -2.866 -0.927 0.008 -0.028 -0.009
C16 -0.820 -2.230 -0.895 -0.103 -0.025 0.004
H17 0.049 1.807 -0.550 0.005 -0.009 0.002
H18 2.673 2.280 0.097 0.003 0.005 0.001
H19 2.203 1.784 -1.528 -0.004 0.007 -0.016
H20 3.694 -0.010 -1.147 0.003 0.001 0.005
H21 3.481 0.039 0.594 -0.002 -0.003 -0.001
H22 1.995 -1.917 -0.567 0.006 0.009 0.006
H23 -1.732 0.954 0.739 -0.426 -4.539 -2.010
H24 -3.932 -0.463 0.539 0.003 -0.026 -0.010
H25 -4.140 -2.730 -0.436 -0.004 0.018 0.011
H26 -2.136 -3.850 -1.366 0.004 0.007 0.004
H27 0.043 -2.721 -1.324 0.001 0.024 0.013

## O=C(CCl)/N=C\c1cccs1

atom x y z Fx Fy Fz
O1 1.859 1.477 1.521 -0.027 0.017 -0.036
C2 1.131 1.823 0.617 0.024 -0.027 0.051
C3 1.699 2.430 -0.651 -0.003 -0.007 0.011
Cl4 0.908 1.805 -2.114 -0.015 -0.011 -0.013
N5 -0.251 1.877 0.715 0.007 0.024 -0.003
C6 -1.037 0.880 0.629 0.001 -0.015 -0.003
C7 -0.749 -0.518 0.358 -0.019 0.027 0.006
C8 -1.731 -1.447 0.093 0.090 0.007 0.010
C9 -1.213 -2.733 -0.181 3.682 5.303 1.435
C10 0.154 -2.757 -0.111 0.010 0.133 0.032
S11 0.814 -1.236 0.291 0.014 -0.018 -0.008
H12 1.547 3.506 -0.632 0.008 0.016 0.000
H13 2.755 2.195 -0.703 0.010 -0.001 0.001
H14 -2.097 1.089 0.756 0.000 0.001 -0.003
H15 -2.782 -1.195 0.088 0.012 -0.003 0.000
H16 -1.742 -3.493 -0.388 -3.798 -5.445 -1.476
H17 0.807 -3.600 -0.259 0.005 -0.004 -0.004

## O=C(COc1ccccc1)O/N=C/O

atom x y z Fx Fy Fz
O1 2.490 -1.097 1.785 -0.014 -0.005 0.000
C2 1.467 -1.315 1.206 0.006 0.011 0.006
C3 0.128 -1.476 1.909 0.017 -0.012 -0.025
O4 -1.003 -1.333 1.091 0.008 -0.013 0.017
C5 -1.265 -0.087 0.596 0.006 0.043 -0.007
C6 -0.497 1.043 0.860 -0.005 0.025 -0.006
C7 -0.864 2.263 0.290 -0.014 -0.172 0.031
C8 -1.977 2.360 -0.531 1.653 -5.772 2.653
C9 -2.738 1.219 -0.785 0.088 -0.057 0.068
C10 -2.386 0.002 -0.228 -0.055 -0.035 -0.028
O11 1.323 -1.477 -0.126 0.008 -0.004 0.001
N12 2.571 -1.408 -0.809 -0.016 0.021 -0.050
C13 2.353 -0.883 -1.949 0.013 -0.028 0.057
O14 3.349 -0.750 -2.828 -0.042 0.016 -0.029
H15 0.090 -2.491 2.300 -0.001 -0.004 0.008
H16 0.122 -0.782 2.750 -0.007 0.013 0.013
H17 0.378 0.999 1.491 0.019 -0.007 0.017
H18 -0.263 3.137 0.496 0.008 0.028 0.001
H19 -2.218 3.194 -0.916 -1.722 5.946 -2.741
H20 -3.609 1.279 -1.422 -0.002 0.011 -0.002
H21 -2.963 -0.893 -0.414 0.013 0.009 0.004
H22 1.393 -0.520 -2.291 0.002 0.001 -0.005
H23 4.150 -1.101 -2.421 0.036 -0.013 0.021